Geometry and vibrations (computed, isolated molecules, Å, at the energy minimum)

CC(=O)N[C@H]1C[C@@H]1c1ccc(C(F)(F)F)cc1, C12H12F3NO

29
CC(=O)N[C@H]1C[C@@H]1c1ccc(C(F)(F)F)cc1
H 1.776 1.219 -1.910
H -1.961 4.619 1.980
C 1.059 0.691 0.130
C -0.604 -1.147 0.339
H 2.480 2.245 -0.573
F 0.173 -5.494 -1.307
H -1.022 3.979 3.322
H -1.174 -0.488 0.982
H 2.260 -1.164 -1.468
C 1.330 -1.517 -1.046
H 1.457 -3.446 -1.985
F -1.497 -4.589 -2.315
N 0.106 2.985 0.467
F -1.655 -5.105 -0.233
H 1.415 0.823 1.144
H -1.984 -2.785 0.475
C -0.783 2.919 1.500
C -0.822 -4.611 -1.154
C 0.593 -0.682 -0.209
H -0.221 4.944 2.063
C -0.312 -3.250 -0.787
C 1.687 1.588 -0.899
O -1.367 1.889 1.785
H -0.523 1.643 -1.065
C -0.994 4.204 2.260
C 0.300 1.870 -0.400
H 0.458 3.884 0.191
C 0.881 -2.799 -1.338
C -1.057 -2.427 0.051

Harmonic vibrations (cm^-1): 11, 34, 46, 52, 55, 67, 92, 146, 160, 213, 236, 308, 343, 365, 402, 413, 425, 433, 446, 492, 515, 585, 596, 616, 634, 644, 659, 738, 762, 804, 841, 857, 876, 927, 936, 976, 981, 1010, 1015, 1040, 1043, 1060, 1073, 1091, 1099, 1123, 1128, 1173, 1192, 1203, 1206, 1239, 1250, 1285, 1325, 1342, 1352, 1360, 1404, 1434, 1443, 1479, 1494, 1503, 1534, 1564, 1624, 1668, 1750, 3057, 3136, 3146, 3151, 3158, 3164, 3185, 3186, 3207, 3212, 3239, 3645
Zero-point energy: 584.2 kJ/mol
Entropy at 298.15 K (vibrations below 60 cm^-1 counted as 60): 543.1 J/(mol K)
Rotational constants (GHz): 1.216, 0.183, 0.166

CC(=O)N[C@H]1C[C@@H]1c1ccc(F)cc1, C11H12FNO

26
CC(=O)N[C@H]1C[C@@H]1c1ccc(F)cc1
O -1.536 -0.150 -2.084
H -1.586 2.782 -3.571
H -0.954 1.139 0.707
C 1.305 -1.831 3.059
H 0.068 2.550 -2.106
C 0.768 -2.974 2.500
C -1.993 1.786 -3.411
H 0.832 2.817 0.433
C 0.045 0.745 0.571
H 1.245 0.208 -1.191
C 0.018 -2.950 1.337
C -1.238 0.996 -2.371
H -0.378 -3.871 0.936
H -3.029 1.870 -3.094
H 1.485 0.294 2.844
F 0.985 -4.155 3.106
C 0.324 -0.549 1.252
H -0.777 -1.672 -0.201
C -0.201 -1.728 0.714
C 0.606 0.988 -0.798
H 1.885 -1.898 3.967
C 1.120 1.778 0.369
H -1.974 1.234 -4.348
H 2.117 1.552 0.715
C 1.075 -0.614 2.422
N -0.214 1.652 -1.757

Harmonic vibrations (cm^-1): 34, 40, 57, 63, 78, 106, 171, 226, 297, 355, 377, 391, 418, 425, 433, 492, 502, 550, 627, 642, 649, 708, 745, 832, 837, 846, 859, 928, 935, 961, 978, 1000, 1015, 1036, 1043, 1060, 1072, 1099, 1110, 1125, 1176, 1193, 1239, 1251, 1261, 1284, 1314, 1324, 1351, 1405, 1433, 1441, 1480, 1492, 1502, 1535, 1556, 1639, 1659, 1749, 3058, 3144, 3145, 3148, 3154, 3158, 3183, 3184, 3214, 3214, 3237, 3650
Zero-point energy: 549.7 kJ/mol
Entropy at 298.15 K (vibrations below 60 cm^-1 counted as 60): 486.0 J/(mol K)
Rotational constants (GHz): 1.703, 0.320, 0.276

CC(=O)N[C@H]1C[C@H]1c1ccc([N+](=O)[O-])cc1, C11H12N2O3

28
CC(=O)N[C@H]1C[C@H]1c1ccc([N+](=O)[O-])cc1
H -2.255 0.837 1.700
N 0.367 2.162 -0.018
H 3.505 2.615 0.451
C -1.680 0.901 0.785
C 0.012 -2.792 -0.474
H 3.199 0.989 -0.146
N 0.601 -4.067 -0.902
C 1.507 1.946 0.696
C 2.793 1.997 -0.089
H 0.322 -0.458 1.937
H 2.664 2.383 -1.098
H 1.309 -2.635 1.219
H 0.436 2.461 -0.973
C -0.902 2.186 0.631
H -1.375 -2.767 -2.098
H -1.947 1.722 -1.252
C 0.504 -2.175 0.667
C -2.118 1.944 -0.208
H -3.004 2.524 -0.003
C -1.018 -2.248 -1.223
H -0.973 2.887 1.450
C -1.092 -0.387 0.326
C -0.058 -0.971 1.065
C -1.564 -1.038 -0.814
H -2.372 -0.601 -1.383
O 1.479 1.703 1.889
O 0.120 -4.612 -1.885
O 1.538 -4.506 -0.251

Harmonic vibrations (cm^-1): 24, 36, 48, 57, 85, 99, 117, 159, 193, 258, 295, 322, 360, 390, 416, 422, 445, 495, 530, 562, 614, 623, 640, 680, 716, 756, 779, 834, 850, 857, 869, 886, 930, 983, 988, 1006, 1014, 1036, 1050, 1060, 1080, 1087, 1123, 1130, 1134, 1184, 1199, 1221, 1259, 1288, 1320, 1343, 1386, 1397, 1406, 1418, 1437, 1478, 1493, 1498, 1536, 1539, 1582, 1650, 1651, 1748, 3057, 3138, 3142, 3154, 3160, 3177, 3193, 3202, 3233, 3234, 3238, 3654
Zero-point energy: 578.1 kJ/mol
Entropy at 298.15 K (vibrations below 60 cm^-1 counted as 60): 515.8 J/(mol K)
Rotational constants (GHz): 0.925, 0.313, 0.263

CC(=O)O[C@H]1C[C@@H]1C#N, C6H7NO2

16
CC(=O)O[C@H]1C[C@@H]1C#N
C 0.300 -1.586 0.523
C 1.466 -1.424 -0.441
H -0.443 -0.831 -1.433
O -1.864 0.824 -0.093
H 0.066 2.902 1.147
C -0.564 2.824 0.264
N -1.122 -3.750 0.369
O 0.374 0.745 -0.312
H 1.652 -2.229 -1.133
C -0.496 -2.780 0.455
C -0.803 1.381 -0.055
C 0.241 -0.616 -0.626
H 0.415 -1.155 1.506
H 2.333 -0.917 -0.049
H -1.515 3.313 0.439
H -0.039 3.301 -0.561

Harmonic vibrations (cm^-1): 42, 63, 86, 110, 184, 232, 336, 392, 440, 511, 538, 606, 653, 805, 826, 903, 937, 980, 1024, 1066, 1074, 1083, 1102, 1126, 1187, 1238, 1264, 1330, 1409, 1432, 1480, 1487, 1499, 1822, 2296, 3068, 3143, 3165, 3185, 3202, 3206, 3265
Zero-point energy: 321.8 kJ/mol
Entropy at 298.15 K (vibrations below 60 cm^-1 counted as 60): 401.5 J/(mol K)
Rotational constants (GHz): 3.633, 0.954, 0.803

CC(=O)O[C@H]1C[C@H]1C(C)=O, C7H10O3

20
CC(=O)O[C@H]1C[C@H]1C(C)=O
O -1.852 0.501 0.034
H -0.905 0.329 -2.852
H -2.132 -0.930 -2.761
H -2.577 0.765 -2.420
H 1.181 2.918 0.472
H -0.122 2.160 1.428
H 1.533 2.130 2.032
C 1.141 0.785 0.418
H 1.579 -2.524 1.425
H -0.883 -1.873 1.237
O 1.528 0.723 -0.731
C -1.804 0.011 -2.326
H 0.682 -0.297 2.265
C -0.148 -1.434 0.580
C 0.924 2.092 1.128
C -1.463 -0.177 -0.882
O -0.615 -1.219 -0.726
C 1.281 -1.784 0.700
H 1.845 -1.739 -0.221
C 0.807 -0.438 1.201

Harmonic vibrations (cm^-1): 65, 72, 82, 99, 143, 161, 199, 241, 351, 366, 426, 472, 589, 603, 619, 697, 758, 804, 839, 922, 961, 984, 1026, 1049, 1066, 1073, 1076, 1103, 1126, 1179, 1199, 1238, 1278, 1384, 1393, 1414, 1428, 1473, 1481, 1485, 1486, 1487, 1760, 1804, 3043, 3066, 3116, 3144, 3152, 3165, 3183, 3184, 3193, 3255
Zero-point energy: 424.5 kJ/mol
Entropy at 298.15 K (vibrations below 60 cm^-1 counted as 60): 428.4 J/(mol K)
Rotational constants (GHz): 1.831, 1.217, 0.976

CC(=O)O[C@H]1C[C@@H]1C(C)=O, C7H10O3

20
CC(=O)O[C@H]1C[C@@H]1C(C)=O
H 1.687 -1.076 3.069
O -0.266 -0.955 1.350
C 0.454 1.710 -2.397
H -1.171 -1.258 -0.523
C -0.977 -0.502 0.223
H 0.309 1.773 -3.470
C -0.729 1.045 -1.753
C 0.990 -1.392 1.084
H 1.350 1.129 -2.172
H -2.858 0.551 -0.138
C -0.678 0.888 -0.276
H 2.660 -2.213 2.101
H 0.598 2.706 -1.977
H 0.093 1.420 0.261
H -2.044 0.944 1.470
O 1.474 -1.376 -0.016
O -1.665 0.610 -2.393
C -1.962 0.567 0.462
H 1.077 -2.694 2.761
C 1.656 -1.878 2.334

Harmonic vibrations (cm^-1): 39, 52, 78, 84, 109, 148, 200, 248, 330, 382, 404, 466, 588, 597, 610, 657, 783, 824, 887, 922, 969, 978, 1033, 1039, 1058, 1072, 1073, 1104, 1118, 1182, 1207, 1241, 1275, 1354, 1392, 1410, 1432, 1474, 1481, 1484, 1487, 1490, 1760, 1809, 3041, 3068, 3112, 3142, 3157, 3166, 3184, 3194, 3197, 3260
Zero-point energy: 423.8 kJ/mol
Entropy at 298.15 K (vibrations below 60 cm^-1 counted as 60): 437.2 J/(mol K)
Rotational constants (GHz): 2.547, 0.809, 0.683